Conformers (computed, isolated molecules, atoms numbered as in the SMILES, hydrogens last, machine-learned potential, ±0.4 kJ/mol)

**N#C[C@@H]1CCC[C@@H](S)C1**

conformer	shape	energy above the lowest (kJ/mol)
1	C6-C7-S8-H18 -174°; C2 on C3 axial; S8 on C7 equatorial	0.0
2	C6-C7-S8-H18 -174°; C2 on C3 equatorial; S8 on C7 axial	2.6
3	C6-C7-S8-H18 -58°; C2 on C3 equatorial; S8 on C7 axial	4.2
4	C6-C7-S8-H18 57°; C2 on C3 equatorial; S8 on C7 axial	5.3
5	C6-C7-S8-H18 -66°	25.9

**N#C[C@@H]1CCC[C@H](S)C1**

conformer	shape	energy above the lowest (kJ/mol)
1	C6-C7-S8-H18 -62°; C2 on C3 equatorial; S8 on C7 equatorial	0.0
2	C6-C7-S8-H18 177°; C2 on C3 equatorial; S8 on C7 equatorial	0.9
3	C6-C7-S8-H18 59°; C2 on C3 equatorial; S8 on C7 equatorial	1.7
4	C6-C7-S8-H18 -69°; C2 on C3 axial; S8 on C7 axial	9.5
5	C6-C7-S8-H18 -171°; C2 on C3 axial; S8 on C7 axial	14.7

**N#C[C@@H]1CCC[C@H]([N+](=O)[O-])C1**

conformer	shape	energy above the lowest (kJ/mol)
1	C6-C7-N8-O9 118°; C2 on C3 equatorial; N8 on C7 equatorial	0.0
2	C6-C7-N8-O9 6°; C2 on C3 axial; N8 on C7 axial	8.8
3	C6-C7-N8-O9 127°	24.1
4	C6-C7-N8-O9 -71°	25.2

**NC(=O)[C@@H]1CCC[C@H](Br)C1**

conformer	shape	energy above the lowest (kJ/mol)
1	H11-N1-C2-O3 177°; N1-C2-C4-C5 -125°; C2 on C4 equatorial; Br9 on C8 equatorial	0.0
2	H11-N1-C2-O3 16°; N1-C2-C4-C5 -179°; C2 on C4 axial; Br9 on C8 axial	11.2
3	H11-N1-C2-O3 -163°; N1-C2-C4-C5 -6°; C2 on C4 axial; Br9 on C8 axial	14.1